Calculated conformers (gas phase, atoms numbered as in the SMILES, hydrogens last, from a machine-learned potential, ±0.004 eV)

CC(C)(CC[C@@H]1Cc2ccoc2C1)[C@@H]1CCCCCNC1:

| conformer | shape | energy above the lowest (eV) |
| --- | --- | --- |
| 1 | C1-C2-C4-C5 -175°; C2-C4-C5-C6 -94°; C4-C5-C6-C7 -63°; C1-C2-C14-C15 64° | 0.000 |
| 2 | C1-C2-C4-C5 67°; C2-C4-C5-C6 -175°; C4-C5-C6-C7 -176°; C1-C2-C14-C15 177° | 0.019 |
| 3 | C1-C2-C4-C5 62°; C2-C4-C5-C6 176°; C4-C5-C6-C7 -177°; C1-C2-C14-C15 -168° | 0.041 |
| 4 | C1-C2-C4-C5 57°; C2-C4-C5-C6 175°; C4-C5-C6-C7 -176°; C1-C2-C14-C15 -41° | 0.048 |

CC(C)(CCCC=O)c1coc(/C=N\O)n1:

| conformer | shape | energy above the lowest (eV) |
| --- | --- | --- |
| 1 | C1-C2-C4-C5 178°; C2-C4-C5-C6 -175°; C4-C5-C6-C7 72°; C5-C6-C7-O8 4°; C1-C2-C9-C10 12°; hydrogen bond O15-H···N16 1.80 Å | 0.000 |
| 2 | C1-C2-C4-C5 63°; C2-C4-C5-C6 175°; C4-C5-C6-C7 -65°; C5-C6-C7-O8 129°; C1-C2-C9-C10 7°; hydrogen bond O15-H···N16 1.81 Å | 0.005 |
| 3 | C1-C2-C4-C5 51°; C2-C4-C5-C6 174°; C4-C5-C6-C7 177°; C5-C6-C7-O8 0°; C1-C2-C9-C10 -132°; hydrogen bond O15-H···N16 1.81 Å | 0.032 |
| 4 | C1-C2-C4-C5 61°; C2-C4-C5-C6 -178°; C4-C5-C6-C7 67°; C5-C6-C7-O8 -124°; C1-C2-C9-C10 133°; hydrogen bond O15-H···N16 1.80 Å | 0.040 |
| 5 | C1-C2-C4-C5 -179°; C2-C4-C5-C6 -174°; C4-C5-C6-C7 -177°; C5-C6-C7-O8 1°; C1-C2-C9-C10 120° | 0.074 |